# Electron affinities of radicals, calculated (gas phase, 298.15 K, ±1.9 kJ/mol)

radical,anion,electron affinity (kJ/mol)
O=C([CH]O)CC1CO1,O=C([CH-]O)CC1CO1,161.9
O=C([CH]C1CO1)CO,O=C([CH-]C1CO1)CO,235.4
[O]CC(=O)CC1CO1,O=C(C[O-])CC1CO1,249.0